# Calculated geometry and vibrations (gas phase, Å, at the energy minimum)

## COC(=O)c1ccc(CC(=O)O)s1, C8H8O4S

Frequencies (harmonic, cm-1): 17, 34, 54, 68, 111, 121, 151, 185, 268, 300, 309, 328, 415, 451, 500, 511, 576, 612, 648, 675, 741, 762, 775, 804, 833, 885, 922, 944, 999, 1054, 1130, 1154, 1167, 1186, 1224, 1226, 1266, 1310, 1312, 1383, 1407, 1458, 1476, 1496, 1508, 1516, 1590, 1776, 1830, 3061, 3067, 3107, 3150, 3183, 3213, 3235, 3773
Zero-point energy: 4.169 eV
Entropy at 298.15 K (vibrations below 60 cm^-1 counted as 60): 480.8 J/(mol K)
Rotational constants (GHz): 1.909, 0.327, 0.300

21
COC(=O)c1ccc(CC(=O)O)s1 C8H8O4S
O -2.650 -0.390 1.334
H -4.567 0.008 1.801
H 1.018 0.824 -3.003
H 2.668 -1.311 -0.366
H -4.067 -1.673 2.142
S -0.540 0.304 -0.545
O 2.090 2.637 -0.738
O 2.813 2.662 -2.861
H 1.022 -2.199 1.512
C 1.073 -0.015 -1.023
C 2.203 2.093 -1.800
H -3.536 -0.365 3.211
H 3.106 3.535 -2.570
C -0.449 -0.847 0.725
C 0.781 -1.447 0.777
H 2.555 0.144 -2.540
C -1.570 -1.134 1.628
C 1.705 0.712 -2.162
C 1.653 -0.970 -0.228
C -3.777 -0.627 2.184
O -1.531 -1.940 2.524

## COC(=O)c1ccc(CC(C)=O)s1, C9H10O3S

Frequencies (harmonic, cm-1): 21, 32, 59, 70, 108, 112, 120, 152, 181, 253, 293, 325, 343, 387, 452, 492, 501, 550, 586, 647, 738, 763, 764, 801, 805, 846, 882, 929, 997, 1014, 1043, 1057, 1129, 1142, 1186, 1202, 1225, 1247, 1266, 1302, 1320, 1385, 1398, 1469, 1476, 1477, 1486, 1496, 1500, 1509, 1583, 1776, 1779, 3043, 3057, 3067, 3114, 3122, 3150, 3166, 3183, 3213, 3233
Zero-point energy: 4.775 eV
Entropy at 298.15 K (vibrations below 60 cm^-1 counted as 60): 495.0 J/(mol K)
Rotational constants (GHz): 1.929, 0.328, 0.305

23
COC(=O)c1ccc(CC(C)=O)s1 C9H10O3S
O -2.527 1.809 -0.854
C -1.158 -1.454 -0.025
C 0.204 -1.830 -0.067
H 2.880 0.113 -0.994
H 2.831 -1.640 -1.255
C 2.518 -0.835 -0.593
C 3.106 0.066 1.747
H 2.100 0.482 1.807
H -3.500 3.524 -1.264
H 3.763 0.858 1.385
O 3.613 -2.161 1.054
S 0.128 0.620 -0.797
C -1.354 -0.149 -0.395
H -4.421 2.047 -1.668
H 3.437 -0.264 2.726
C 3.139 -1.084 0.776
C -2.653 0.531 -0.458
H -4.258 2.545 0.024
C 1.022 -0.806 -0.473
C -3.765 2.523 -0.944
H 0.578 -2.810 0.193
H -1.977 -2.097 0.260
O -3.706 0.011 -0.186

## COC(=O)c1ccc(Cc2ccccc2)s1, C13H12O2S

Frequencies (harmonic, cm-1): 9, 29, 53, 68, 81, 106, 145, 166, 216, 245, 271, 325, 326, 365, 410, 450, 481, 489, 573, 581, 618, 629, 709, 728, 762, 763, 796, 801, 833, 838, 860, 919, 934, 945, 988, 998, 1006, 1019, 1048, 1050, 1100, 1125, 1135, 1172, 1186, 1199, 1206, 1225, 1234, 1246, 1301, 1334, 1347, 1363, 1384, 1476, 1486, 1489, 1496, 1508, 1512, 1534, 1588, 1634, 1655, 1775, 3037, 3066, 3076, 3148, 3172, 3173, 3180, 3188, 3198, 3209, 3218, 3233
Zero-point energy: 5.966 eV
Entropy at 298.15 K (vibrations below 60 cm^-1 counted as 60): 513.6 J/(mol K)
Rotational constants (GHz): 1.708, 0.188, 0.181

28
COC(=O)c1ccc(Cc2ccccc2)s1 C13H12O2S
C 1.548 -2.215 -3.396
H -3.407 4.214 3.654
H 4.131 -2.782 -1.281
O -3.258 0.556 3.316
C -1.341 -0.495 1.347
H 1.054 -2.646 -4.255
H 3.008 -3.783 -3.247
C -2.561 1.282 2.651
H -3.266 2.767 4.692
C -3.509 3.136 3.700
H 2.003 1.394 -0.709
H -4.521 2.833 3.445
H 0.751 1.450 -1.934
C 1.085 -1.019 -2.859
C 3.276 -2.292 -1.725
H 3.300 -0.661 -0.329
C -1.592 0.815 1.654
C 2.809 -1.096 -1.190
C 1.711 -0.448 -1.752
S -0.618 1.880 0.717
C 2.645 -2.855 -2.829
H -1.858 -1.306 1.835
C 1.181 0.825 -1.149
C 0.136 0.566 -0.097
H 0.230 -0.524 -3.300
H -0.006 -1.585 -0.042
O -2.581 2.623 2.739
C -0.351 -0.638 0.344